Bond dissociation enthalpies, calculated (isolated molecules, 298.15 K, ±0.5 kcal/mol)

CC(=O)c1nncs1

bond	radicals formed	bond dissociation enthalpy (kcal/mol)
C-C	[CH3] (methyl radical) + O=[C]c1nncs1	89.8
C-C	C[C]=O (acetyl radical) + [c]1nncs1	99.7
C-H	[CH2]C(=O)c1nncs1 + [H] (hydrogen atom)	95.8
C-H	CC(=O)c1nn[c]s1 + [H] (hydrogen atom)	114.3

CCCCC(C)C=O

bond	radicals formed	bond dissociation enthalpy (kcal/mol)
C-C	[CH3] (methyl radical) + [CH2]CCC(C)C=O	89.6
C-C	[CH2]C (ethyl radical) + [CH2]CC(C)C=O	88.7
C-C	[CH2]CC + [CH2]C(C)C=O	89.0
C-C	[CH2]CCC + C[CH]C=O	78.2
C-C	CCCC[CH]C=O + [CH3] (methyl radical)	79.4
C-C	C[CH]CCCC + [CH]=O (formyl radical)	82.0
C-H	[CH2]CCCC(C)C=O + [H] (hydrogen atom)	101.5
C-H	C[CH]CCC(C)C=O + [H] (hydrogen atom)	98.6
C-H	CC[CH]CC(C)C=O + [H] (hydrogen atom)	99.3
C-H	CCC[CH]C(C)C=O + [H] (hydrogen atom)	98.4
C-H	CCCC[C](C)C=O + [H] (hydrogen atom)	86.0
C-H	[CH2]C(C=O)CCCC + [H] (hydrogen atom)	101.5
C-H	CCCCC(C)[C]=O + [H] (hydrogen atom)	89.1